# Enthalpies of isomers (computed, gas phase, 298.15 K)

## C10H12N4O3 (±0.3 kcal/mol)

| isomer | relative enthalpy (kcal/mol) |
| --- | --- |
| COC(=O)N(C(=O)[C@@H]1C[C@H]1N)c1cncnc1 | 0.5 |
| COC(=O)N(C(=O)[C@@H]1C[C@@H]1N)c1cncnc1 | 0.0 |

## C6H9NO4S (±0.5 kcal/mol)

| isomer | relative enthalpy (kcal/mol) |
| --- | --- |
| C[S@@](=O)[C@H]1CC[C@H]([N+](=O)[O-])C1=O | 64.1 |
| CC(=O)O[C@@](O)(C#N)C[S@](C)=O | 3.5 |
| CC(=O)[C@@](O)(C#N)CS(C)(=O)=O | 2.1 |
| COC(=O)/N=C/C=C/S(C)(=O)=O | 14.5 |
| CS(=O)(=O)CC(=O)[C@@H](O)CC#N | 0.0 |

## C7H10N2O2 (±0.2 kcal/mol)

| isomer | relative enthalpy (kcal/mol) |
| --- | --- |
| NC[C@H]1C=C[C@@H]([N+](=O)[O-])C=C1 | 0.0 |
| NC[C@H]1C=C[C@H]([N+](=O)[O-])C=C1 | 1.0 |

## C8H10O2S (±0.2 kcal/mol)

| isomer | relative enthalpy (kcal/mol) |
| --- | --- |
| CO/C=C/OCc1cccs1 | 0.1 |
| CO/C=C\OCc1cccs1 | 0.0 |

## C9H10NOPS (±0.6 kcal/mol)

| isomer | relative enthalpy (kcal/mol) |
| --- | --- |
| CP(C)c1cc(-c2cccs2)no1 | 12.7 |
| C[S@@](=O)[P@H]Cc1ccc(C#N)cc1 | 0.0 |

## C7H11NO (±0.19 kcal/mol)

| isomer | relative enthalpy (kcal/mol) |
| --- | --- |
| CCO[C@@H]1CC[C@H]1C#N | 0.0 |
| CCO[C@@H]1CC[C@@H]1C#N | 1.4 |

## C6H8F2S (±0.19 kcal/mol)

| isomer | relative enthalpy (kcal/mol) |
| --- | --- |
| C=C[C@@H](CF)S/C=C\F | 0.0 |
| C=C[C@@H](CF)S/C=C/F | 0.2 |

## C9H15F3O3 (±0.7 kcal/mol)

| isomer | relative enthalpy (kcal/mol) |
| --- | --- |
| CC(C)C[C@@H](C)OC(=O)COC(F)(F)F | 8.3 |
| CC(=O)O[C@@H](CC(C)(C)C)OC(F)(F)F | 0.0 |
| COCC[C@@H]1CC[C@@H](OC(F)(F)F)[C@@H]1O | 26.2 |